## Calculated proton affinities of NCS(=O)(=O)NCO (gas phase, 298.15 K, from a machine-learned potential, ±0.02 eV)

ion formed: atom, proton affinity (eV)
[NH3+]CS(=O)(=O)NCO: N, 9.222
NCS(=O)(=[OH+])NCO: O, 8.495